## Geometry and vibrations, computed (gas phase, Å, at the energy minimum)

### C(=N\[C@@H]1CCc2[nH]cnc2C1)/c1cccc2ccccc12, C18H17N3

38
C18H17N3
C -0.8145 -0.4695 -0.8042
N 0.1611 0.0119 -0.1435
C 1.2331 0.6208 -0.9083
C 2.5512 -0.0671 -0.5430
C 3.7122 0.4272 -1.4124
C 3.6275 1.9107 -1.4834
N 4.5814 2.7975 -1.9281
C 4.0460 4.0464 -1.8143
N 2.8265 4.0180 -1.3344
C 2.5599 2.6807 -1.1252
C 1.2862 2.1190 -0.5938
C -2.0052 -1.1324 -0.2512
C -2.9089 -1.5870 -1.1908
C -4.0965 -2.2500 -0.8283
C -4.3750 -2.4565 0.4949
C -3.4823 -2.0073 1.5004
C -3.7839 -2.2237 2.8667
C -2.9338 -1.7910 3.8504
C -1.7449 -1.1212 3.4996
C -1.4219 -0.8970 2.1834
C -2.2806 -1.3345 1.1424
H -0.8171 -0.4146 -1.9013
H 1.0634 0.4969 -1.9895
H 2.7621 0.1370 0.5087
H 2.4338 -1.1457 -0.6500
H 3.6445 -0.0121 -2.4119
H 4.6621 0.1005 -0.9844
H 5.4972 2.5731 -2.2699
H 4.5901 4.9312 -2.0957
H 1.2155 2.2538 0.4882
H 0.4279 2.6250 -1.0370
H -2.6928 -1.4271 -2.2395
H -4.7779 -2.5902 -1.5947
H -5.2819 -2.9642 0.7965
H -4.7024 -2.7379 3.1176
H -3.1727 -1.9597 4.8910
H -1.0769 -0.7770 4.2768
H -0.5126 -0.3842 1.9180

Harmonic vibrations (cm^-1): 17, 35, 42, 71, 98, 152, 168, 175, 207, 247, 281, 287, 311, 340, 393, 418, 439, 447, 476, 491, 495, 512, 528, 569, 580, 645, 650, 653, 687, 696, 740, 748, 765, 789, 806, 817, 819, 851, 889, 900, 919, 925, 939, 960, 978, 985, 992, 1014, 1017, 1042, 1066, 1074, 1104, 1109, 1113, 1122, 1151, 1162, 1171, 1181, 1193, 1218, 1234, 1248, 1250, 1251, 1277, 1298, 1324, 1332, 1355, 1370, 1377, 1394, 1404, 1406, 1430, 1433, 1478, 1481, 1487, 1494, 1496, 1505, 1530, 1553, 1623, 1634, 1652, 1666, 1694, 2941, 2985, 3018, 3038, 3043, 3064, 3088, 3097, 3171, 3174, 3179, 3186, 3202, 3203, 3240, 3259, 3675
Zero-point energy: 8.549 eV
Entropy at 298.15 K (vibrations below 60 cm^-1 counted as 60): 539.5 J/(mol K)
Rotational constants (GHz): 0.828, 0.125, 0.118

### O=C(O)C[C@@H](Br)CCc1ccc([N+](=O)[O-])cc1, C11H12BrNO4

29
C11H12BrNO4
O -1.4868 -3.2686 3.6017
C -1.2821 -2.3321 2.8796
O -0.7029 -1.1891 3.3023
C -1.6624 -2.2559 1.4249
C -0.5607 -1.7360 0.5208
Br 0.9892 -2.9302 0.6677
C -1.0132 -1.6415 -0.9235
C 0.0237 -1.0446 -1.8780
C 0.4632 0.3297 -1.4527
C 1.7053 0.5285 -0.8490
C 2.0944 1.7885 -0.4115
C 1.2194 2.8474 -0.5868
N 1.6180 4.1821 -0.1243
O 2.7264 4.3008 0.3763
O 0.8161 5.0937 -0.2671
C -0.0223 2.6900 -1.1843
C -0.3905 1.4242 -1.6148
H -0.4947 -1.3180 4.2362
H -1.9903 -3.2452 1.1150
H -2.5107 -1.5693 1.3463
H -0.1888 -0.7807 0.8819
H -1.3097 -2.6312 -1.2747
H -1.9093 -1.0125 -0.9310
H 0.8872 -1.7063 -1.9340
H -0.4153 -0.9964 -2.8754
H 2.3707 -0.3131 -0.7132
H 3.0501 1.9568 0.0586
H -0.6695 3.5444 -1.3040
H -1.3544 1.2847 -2.0870

Harmonic vibrations (cm^-1): 21, 26, 34, 51, 58, 65, 96, 121, 133, 227, 239, 264, 317, 350, 370, 377, 417, 420, 471, 528, 535, 546, 593, 612, 632, 641, 704, 710, 763, 782, 839, 853, 869, 883, 889, 944, 979, 986, 997, 1025, 1036, 1084, 1111, 1123, 1134, 1158, 1172, 1198, 1222, 1232, 1239, 1288, 1319, 1331, 1344, 1364, 1376, 1386, 1391, 1408, 1449, 1463, 1478, 1497, 1535, 1584, 1650, 1654, 1829, 3019, 3038, 3055, 3081, 3108, 3119, 3136, 3178, 3191, 3233, 3235, 3774
Zero-point energy: 6.050 eV
Entropy at 298.15 K (vibrations below 60 cm^-1 counted as 60): 554.0 J/(mol K)
Rotational constants (GHz): 0.607, 0.173, 0.161